Geometry, computed (isolated molecules, Å, at the energy minimum)

28
C8H15NO3S
C -0.874 -0.195 -1.316
H 1.873 1.544 1.324
H 0.292 2.308 1.583
H -0.104 2.224 -0.895
H -3.375 -2.210 1.657
H -2.307 -3.051 2.792
O -1.639 -1.189 2.163
H -1.565 -1.001 -1.089
H 1.255 -1.751 -0.334
O -1.001 -2.666 0.595
O 1.421 -1.273 0.489
C 0.235 -0.601 0.840
H 2.416 0.526 -0.915
N -0.285 0.345 -0.117
C 1.716 1.218 -1.381
H -1.420 0.608 -1.814
C -2.706 -2.082 2.504
C -0.859 -1.616 1.167
H 0.605 1.383 -3.232
H 2.086 0.437 -3.369
H -3.222 -1.614 3.334
H 1.533 3.119 0.622
H 0.465 -0.062 1.754
C 1.094 2.152 0.863
H 2.243 2.158 -1.566
C 1.244 0.661 -2.718
C 0.568 1.510 -0.407
S 0.309 -0.880 -2.534

Structure: COC(=O)[C@@H](O)N1CSCC[C@@H]1C